# Calculated reaction enthalpies from bond strengths (isolated molecules, 298.15 K, bond dissociation enthalpies in kcal/mol, ±0.5 kcal/mol)

NC(=O)CC(=O)NCC1CC1 + C (methane) -> CC1CC1 (methylcyclopropane) + CNC(=O)CC(N)=O: ΔH 5.0 kcal/mol
  broken: C-C in NC(=O)CC(=O)NCC1CC1 92.5, C-H in C (methane) 104.7
  formed: C-C in CC1CC1 (methylcyclopropane) 98.5, C-H in CNC(=O)CC(N)=O 93.7